Calculated bond dissociation enthalpies (isolated molecules, 298.15 K, some bonds left out, machine-learned potential, ±0.5 kcal/mol)

CS(=O)CO[SiH2]CCO

bond: radicals formed; bond dissociation enthalpy (kcal/mol)
- C-S: [CH3] + O=[S]CO[SiH2]CCO; 57.8
- C-S: C[S]=O + [CH2]O[SiH2]CCO; 56.1
- C-O: [CH2]S(C)=O + [O][SiH2]CCO; 99.8
- C-Si: CS(=O)CO[SiH2] + [CH2]CO; 93.3
- C-C: [CH2][SiH2]OCS(C)=O + [CH2]O; 88.2
- C-O: [CH2]C[SiH2]OCS(C)=O + [OH]; 96.5
- C-H: [CH2]S(=O)CO[SiH2]CCO + [H]; 101.4
- C-H: CS(=O)[CH]O[SiH2]CCO + [H]; 94.9
- Si-H: CS(=O)CO[SiH]CCO + [H]; 94.0
- C-H: CS(=O)CO[SiH2][CH]CO + [H]; 96.5
- C-H: CS(=O)CO[SiH2]C[CH]O + [H]; 92.3
- O-H: CS(=O)CO[SiH2]CC[O] + [H]; 110.1

CS(=O)CO[SiH2]c1ccccc1

- C-S: [CH3] + O=[S]CO[SiH2]c1ccccc1; 55.5
- C-S: C[S]=O + [CH2]O[SiH2]c1ccccc1; 51.6
- C-O: [CH2]S(C)=O + [O][SiH2]c1ccccc1; 96.1
- C-Si: CS(=O)CO[SiH2] + [c]1ccccc1; 100.1
- C-H: [CH2]S(=O)CO[SiH2]c1ccccc1 + [H]; 101.6
- C-H: CS(=O)[CH]O[SiH2]c1ccccc1 + [H]; 93.6
- Si-H: CS(=O)CO[SiH]c1ccccc1 + [H]; 91.1
- C-H: CS(=O)CO[SiH2]c1[c]cccc1 + [H]; 111.2
- C-H: CS(=O)CO[SiH2]c1c[c]ccc1 + [H]; 111.3
- C-H: CS(=O)CO[SiH2]c1cc[c]cc1 + [H]; 112.4

CS(=O)CO[SiH3]

- C-S: [CH3] + O=[S]CO[SiH3]; 56.7
- C-S: C[S]=O + [CH2]O[SiH3]; 51.8
- C-O: [CH2]S(C)=O + [O][SiH3]; 96.2
- C-H: [CH2]S(=O)CO[SiH3] + [H]; 102.3
- C-H: CS(=O)[CH]O[SiH3] + [H]; 94.9
- Si-H: CS(=O)CO[SiH2] + [H]; 91.4

CSCO[SiH2]Cc1ccccc1

- C-S: [CH3] + [S]CO[SiH2]Cc1ccccc1; 74.8
- C-S: C[S] + [CH2]O[SiH2]Cc1ccccc1; 72.3
- C-O: [CH2]SC + [O][SiH2]Cc1ccccc1; 89.9
- O-Si: CSC[O] + [SiH2]Cc1ccccc1; 114.8
- C-Si: CSCO[SiH2] + [CH2]c1ccccc1; 78.9
- C-C: [CH2][SiH2]OCSC + [c]1ccccc1; 101.9
- C-H: [CH2]SCO[SiH2]Cc1ccccc1 + [H]; 94.9
- C-H: CS[CH]O[SiH2]Cc1ccccc1 + [H]; 92.9
- Si-H: CSCO[SiH]Cc1ccccc1 + [H]; 93.0
- C-H: CSCO[SiH2][CH]c1ccccc1 + [H]; 87.6
- C-H: CSCO[SiH2]Cc1[c]cccc1 + [H]; 112.5
- C-H: CSCO[SiH2]Cc1c[c]ccc1 + [H]; 112.5
- C-H: CSCO[SiH2]Cc1cc[c]cc1 + [H]; 113.0

CSCO[SiH2]N

- C-S: [CH3] + N[SiH2]OC[S]; 74.7
- C-S: C[S] + [CH2]O[SiH2]N; 72.1
- C-O: [CH2]SC + N[SiH2][O]; 89.6
- O-Si: CSC[O] + N[SiH2]; 117.5
- N-Si: CSCO[SiH2] + [NH2]; 111.2
- C-H: [CH2]SCO[SiH2]N + [H]; 95.1
- C-H: CS[CH]O[SiH2]N + [H]; 93.4
- Si-H: CSCO[SiH]N + [H]; 96.6
- N-H: CSCO[SiH2][NH] + [H]; 112.7

CSCO[SiH2]c1ccc([N+](=O)[O-])cc1

- C-S: [CH3] + O=[N+]([O-])c1ccc([SiH2]OC[S])cc1; 75.1
- C-S: C[S] + [CH2]O[SiH2]c1ccc([N+](=O)[O-])cc1; 73.3
- C-O: [CH2]SC + [O][SiH2]c1ccc([N+](=O)[O-])cc1; 91.5
- O-Si: CSC[O] + O=[N+]([O-])c1ccc([SiH2])cc1; 113.4
- C-Si: CSCO[SiH2] + O=[N+]([O-])c1cc[c]cc1; 102.6
- C-H: [CH2]SCO[SiH2]c1ccc([N+](=O)[O-])cc1 + [H]; 95.5
- C-H: CS[CH]O[SiH2]c1ccc([N+](=O)[O-])cc1 + [H]; 93.4
- Si-H: CSCO[SiH]c1ccc([N+](=O)[O-])cc1 + [H]; 93.5
- C-H: CSCO[SiH2]c1[c]cc([N+](=O)[O-])cc1 + [H]; 112.1
- C-H: CSCO[SiH2]c1c[c]c([N+](=O)[O-])cc1 + [H]; 115.2